Relaxed molecules, computed positions (nm). Atoms in no particular order

atom	x (nm)	y (nm)	z (nm)
H1	0.1888	-0.2172	-0.2165
C2	0.2190	-0.1364	0.0390
H3	-0.2621	-0.0418	0.0800
H4	0.0510	-0.2083	-0.3016
H5	-0.0613	0.0637	0.1838
C6	-0.2143	0.0428	0.0308
H7	0.0371	0.0516	-0.1050
O8	0.2838	-0.2382	0.0362
H9	-0.2162	0.0273	-0.0772
C10	-0.1143	0.2312	0.0560
H11	0.3667	0.0067	0.0834
O12	0.2007	0.2088	0.0649
H13	-0.0830	-0.1881	-0.1167
N14	0.0976	-0.1732	-0.2192
C15	0.0692	-0.1219	0.0177
C16	0.1772	0.0921	0.0464
N17	0.2698	-0.0102	0.0621
C18	0.0226	-0.2082	-0.0988
H19	-0.3343	0.2325	0.0009
H20	-0.0900	0.2634	-0.0452
C21	0.0466	0.0288	0.0016
C22	-0.0725	0.0840	0.0768
C23	-0.2615	0.1855	0.0664
H24	0.0324	-0.3133	-0.0706
H25	-0.2973	0.1906	0.1691
H26	0.0214	-0.1573	0.1095
H27	-0.0769	0.3049	0.1263

Bonds of each atom but hydrogen, with their lengths:
C2: O8 0.1207, C15 0.1520, N17 0.1380
C6: H3 0.1089, H9 0.1091, C22 0.1547, C23 0.1545
O8: C2 0.1207
C10: H20 0.1089, C22 0.1544, C23 0.1545, H27 0.1085
O12: C16 0.1205
N14: H1 0.1013, H4 0.1010, C18 0.1461
C15: C2 0.1520, C18 0.1523, C21 0.1532, H26 0.1094
C16: O12 0.1205, N17 0.1389, C21 0.1519
N17: C2 0.1380, H11 0.1006, C16 0.1389
C18: H13 0.1090, N14 0.1461, C15 0.1523, H24 0.1093
C21: H7 0.1094, C15 0.1532, C16 0.1519, C22 0.1513
C22: H5 0.1095, C6 0.1547, C10 0.1544, C21 0.1513
C23: C6 0.1545, C10 0.1545, H19 0.1086, H25 0.1089

Double bonds: C2=O8, O12=C16

SMILES: NC[C@H]1C(=O)NC(=O)[C@@H]1C1CCC1

Atoms in the order of the SMILES: N14, C18, C15, C2, O8, N17, C16, O12, C21, C22, C6, C23, C10

---

atom	x (nm)	y (nm)	z (nm)
H1	-0.4264	0.1875	0.2125
C2	0.1347	-0.0184	-0.0088
H3	0.0772	0.1488	-0.1334
H4	-0.3431	-0.0112	-0.1784
H5	-0.3500	0.1284	-0.2970
H6	-0.1394	0.2200	-0.2011
H7	-0.1431	-0.0289	-0.0166
H8	0.3003	0.0830	-0.0993
O9	-0.3588	0.0170	0.0803
H10	-0.0038	-0.1419	0.1007
C11	-0.3620	0.1328	0.0465
C12	-0.0972	0.0517	-0.0723
C13	-0.3172	0.0912	-0.2013
C14	-0.3223	0.1863	-0.0851
C15	0.2706	0.0033	-0.0324
C16	0.1970	-0.2013	0.1380
C17	-0.1883	0.1415	-0.1451
H18	0.5182	-0.2598	0.1288
C19	0.0358	0.0667	-0.0754
H20	-0.3502	0.2889	-0.1028
H21	0.4730	-0.0560	0.0068
O22	-0.4038	0.2309	0.1293
C23	0.3685	-0.0753	0.0269
H24	0.1677	-0.2807	0.2054
C25	0.3328	-0.1792	0.1127
C26	0.1002	-0.1224	0.0784
N27	0.4303	-0.2553	0.1776
H28	0.3994	-0.3471	0.2051

Bonds of each atom but hydrogen, with their lengths:
C2: C15 0.1396, C19 0.1465, C26 0.1400
O9: C11 0.1207
C11: O9 0.1207, C14 0.1475, O22 0.1350
C12: H7 0.1082, C17 0.1472, C19 0.1339
C13: H4 0.1081, H5 0.1078, C14 0.1502, C17 0.1493
C14: C11 0.1475, C13 0.1502, C17 0.1535, H20 0.1078
C15: C2 0.1396, H8 0.1082, C23 0.1388
C16: H24 0.1082, C25 0.1399, C26 0.1384
C17: H6 0.1081, C12 0.1472, C13 0.1493, C14 0.1535
C19: C2 0.1465, H3 0.1087, C12 0.1339
O22: H1 0.0965, C11 0.1350
C23: C15 0.1388, H21 0.1082, C25 0.1394
C25: C16 0.1399, C23 0.1394, N27 0.1397
C26: C2 0.1400, H10 0.1081, C16 0.1384
N27: H18 0.1006, C25 0.1397, H28 0.1007

Double bonds: O9=C11, C12=C19
Aromatic bonds: C2:C15, C2:C26, C15:C23, C16:C25, C16:C26, C23:C25

SMILES: Nc1ccc(/C=C/[C@H]2C[C@H]2C(=O)O)cc1

Atoms in the order of the SMILES: N27, C25, C16, C26, C2, C19, C12, C17, C13, C14, C11, O9, O22, C15, C23

---

atom	x (nm)	y (nm)	z (nm)
C1	0.0877	-0.1657	0.0541
H2	0.4257	-0.0147	-0.0543
H3	-0.0060	-0.2094	0.0856
H4	0.5299	-0.1913	0.0714
H5	0.2141	0.1025	-0.1071
F6	-0.3557	0.4180	0.0303
H7	-0.1680	-0.0415	0.1009
H8	-0.2788	0.0813	-0.1574
C9	0.3308	-0.0569	-0.0237
F10	-0.3016	0.3388	-0.1625
O11	-0.0301	0.1348	-0.1104
C12	-0.3546	0.3090	-0.0440
C13	-0.0339	0.0295	-0.0495
O14	-0.2230	0.2119	0.1287
F15	-0.4816	0.2707	-0.0648
H16	-0.3780	0.0164	-0.0278
C17	0.0895	-0.0446	-0.0153
H18	0.4431	-0.3130	0.1468
C19	-0.1678	-0.0285	-0.0074
C20	0.3286	-0.1784	0.0460
C21	0.2130	0.0086	-0.0537
N22	0.4462	-0.2471	0.0710
H23	-0.1794	-0.1275	-0.0518
H24	0.2025	-0.3261	0.1380
C25	-0.2770	0.1936	0.0230
C26	0.2054	-0.2321	0.0844
C27	-0.2814	0.0622	-0.0502

Bonds of each atom but hydrogen, with their lengths:
C1: H3 0.1081, C17 0.1396, C26 0.1385
F6: C12 0.1319
C9: H2 0.1083, C20 0.1401, C21 0.1381
F10: C12 0.1332
O11: C13 0.1217
C12: F6 0.1319, F10 0.1332, F15 0.1343, C25 0.1544
C13: O11 0.1217, C17 0.1479, C19 0.1519
O14: C25 0.1201
F15: C12 0.1343
C17: C1 0.1396, C13 0.1479, C21 0.1398
C19: H7 0.1091, C13 0.1519, H23 0.1091, C27 0.1515
C20: C9 0.1401, N22 0.1385, C26 0.1398
C21: H5 0.1080, C9 0.1381, C17 0.1398
N22: H4 0.1006, H18 0.1005, C20 0.1385
C25: C12 0.1544, O14 0.1201, C27 0.1505
C26: C1 0.1385, C20 0.1398, H24 0.1082
C27: H8 0.1089, H16 0.1092, C19 0.1515, C25 0.1505

Double bonds: O11=C13, O14=C25
Aromatic bonds: C1:C17, C1:C26, C9:C20, C9:C21, C17:C21, C20:C26

SMILES: Nc1ccc(C(=O)CCC(=O)C(F)(F)F)cc1

Atoms in the order of the SMILES: N22, C20, C26, C1, C17, C13, O11, C19, C27, C25, O14, C12, F10, F6, F15, C21, C9

---

atom	x (nm)	y (nm)	z (nm)
H1	-0.1857	-0.0188	0.2022
H2	-0.1347	0.2391	-0.1449
C3	0.0189	0.2696	-0.2917
H4	-0.0030	0.1085	0.0998
C5	-0.0158	-0.0453	0.3237
H6	0.1808	0.2710	-0.4328
H7	0.0028	0.0612	0.3399
H8	-0.1858	0.0205	-0.0507
C9	-0.0821	-0.0133	-0.0585
C10	0.0977	0.0100	-0.2330
H11	-0.1865	-0.2270	0.0867
O12	0.0028	-0.2845	0.1223
H13	0.0881	-0.0381	0.0698
C14	-0.0129	0.0021	0.0769
H15	-0.0779	-0.0826	0.4056
C16	-0.0874	-0.0662	0.1915
C17	-0.0499	0.1954	-0.1962
O18	0.1080	-0.1169	0.3202
H19	-0.0841	-0.1189	-0.0860
H20	0.1516	-0.1076	0.4049
H21	0.1282	-0.0913	-0.2102
H22	0.0723	-0.2638	0.1856
C23	0.1667	0.0837	-0.3285
C24	0.1275	0.2138	-0.3582
H25	-0.1537	-0.2605	0.2563
C26	-0.1124	-0.2148	0.1655
H27	-0.0127	0.3704	-0.3146
H28	0.2508	0.0394	-0.3801
C29	-0.0114	0.0649	-0.1656

Bonds of each atom but hydrogen, with their lengths:
C3: C17 0.1391, C24 0.1390, H27 0.1081
C5: H7 0.1093, H15 0.1093, C16 0.1518, O18 0.1431
C9: H8 0.1093, C14 0.1528, H19 0.1091, C29 0.1503
C10: H21 0.1082, C23 0.1390, C29 0.1395
O12: H22 0.0963, C26 0.1414
C14: H4 0.1093, C9 0.1528, H13 0.1089, C16 0.1528
C16: H1 0.1097, C5 0.1518, C14 0.1528, C26 0.1529
C17: H2 0.1083, C3 0.1391, C29 0.1395
O18: C5 0.1431, H20 0.0957
C23: C10 0.1390, C24 0.1391, H28 0.1082
C24: C3 0.1390, H6 0.1081, C23 0.1391
C26: H11 0.1089, O12 0.1414, C16 0.1529, H25 0.1097
C29: C9 0.1503, C10 0.1395, C17 0.1395

Aromatic bonds: C3:C17, C3:C24, C10:C23, C10:C29, C17:C29, C23:C24

SMILES: OCC(CO)CCc1ccccc1

Atoms in the order of the SMILES: O12, C26, C16, C5, O18, C14, C9, C29, C17, C3, C24, C23, C10